Bonds broken and formed (calculated, isolated molecules, 298.15 K, bond dissociation enthalpies in kcal/mol, ±0.5 kcal/mol)

N=CCF + hydrogen chloride, Cl → N=C(Cl)CF + hydrogen, [H][H]: ΔH 10.3 kcal/mol
  broken: C-H in N=CCF 97.1, Cl-H in hydrogen chloride, Cl 103.0
  formed: C-Cl in N=C(Cl)CF 85.7, H-H in hydrogen, [H][H] 104.1

CSc1nc(C#N)cs1 + hydrogen fluoride, F → fluoromethane, CF + N#Cc1csc(S)n1: ΔH 15.2 kcal/mol
  broken: C-S in CSc1nc(C#N)cs1 70.7, F-H in hydrogen fluoride, F 136.3
  formed: C-F in fluoromethane, CF 110.3, S-H in N#Cc1csc(S)n1 81.5

O=CC=CC=CCF + hydrogen bromide, Br → O=CC=CC=CBr + fluoromethane, CF: ΔH 8.4 kcal/mol
  broken: C-C in O=CC=CC=CCF 103.2, Br-H in hydrogen bromide, Br 87.2
  formed: C-Br in O=CC=CC=CBr 81.0, C-H in fluoromethane, CF 101.0